**Calculated bonds broken and formed (isolated molecules, 298.15 K, bond dissociation enthalpies in kJ/mol, from a machine-learned potential, ±2 kJ/mol)**

Nc1cccc(OCC2CC2)c1 + [H][H] → COc1cccc(N)c1 + C1CC1
Broken: C-C in Nc1cccc(OCC2CC2)c1 406, H-H in [H][H] 435
Formed: C-H in COc1cccc(N)c1 408, C-H in C1CC1 455
ΔH = 841 - 863 = -22 kJ/mol